# Calculated geometry and vibrations of CC(=O)NCOC(=O)NCN, C5H11N3O3 (gas phase, Å, at the energy minimum)

Vibrational wavenumbers, cm⁻¹: 32, 46, 48, 70, 79, 110, 140, 193, 263, 347, 353, 379, 436, 449, 501, 542, 613, 623, 659, 723, 801, 854, 865, 890, 980, 996, 1004, 1060, 1118, 1128, 1139, 1180, 1242, 1274, 1306, 1342, 1404, 1406, 1419, 1437, 1478, 1484, 1490, 1496, 1539, 1559, 1669, 1764, 1770, 3057, 3090, 3114, 3133, 3145, 3168, 3195, 3514, 3604, 3644, 3659
Zero-point energy: 479 kJ/mol
Entropy at 298.15 K (vibrations below 60 cm^-1 counted as 60): 470.3 J/(mol K)
Rotational constants (GHz): 2.877, 0.458, 0.444

22
CC(=O)NCOC(=O)NCN C5H11N3O3
C -3.0692 -0.0320 2.2632
C -2.8373 0.0654 0.7774
O -3.5630 -0.4675 -0.0375
N -1.7387 0.8006 0.4129
C -1.2874 0.8384 -0.9329
O -0.3323 -0.1957 -1.2305
C 0.8548 -0.0248 -0.6138
O 1.1058 0.8994 0.1367
N 1.7192 -1.0114 -0.9285
C 3.1007 -0.9417 -0.4692
N 3.9197 0.0921 -1.0487
H -2.6630 0.8201 2.8035
H -2.5868 -0.9375 2.6299
H -4.1355 -0.1153 2.4461
H -1.0986 1.1228 1.1173
H -0.8281 1.7993 -1.1413
H -2.1259 0.6360 -1.5873
H 1.4469 -1.6530 -1.6507
H 3.0815 -0.7902 0.6065
H 3.5466 -1.9117 -0.6730
H 3.5323 0.9989 -0.8251
H 3.9584 0.0077 -2.0549